Electron affinities of radicals (computed, gas phase, 298.15 K, ±1.9 kJ/mol)

{"radical": "CNC(=O)[C](C)N", "anion": "CNC(=O)[C-](C)N", "electron_affinity_kj_per_mol": 80.6}
{"radical": "CNC(=O)C(C)[NH]", "anion": "CNC(=O)C(C)[NH-]", "electron_affinity_kj_per_mol": 142.7}
{"radical": "CC1C[C](C#N)CO1", "anion": "CC1C[C-](C#N)CO1", "electron_affinity_kj_per_mol": 146.6}
{"radical": "N#Cc1coc(C[O])n1", "anion": "N#Cc1coc(C[O-])n1", "electron_affinity_kj_per_mol": 263.3}
{"radical": "C[N]C(=O)C(C)N", "anion": "C[N-]C(=O)C(C)N", "electron_affinity_kj_per_mol": 268.6}
{"radical": "CSC=COS([O])(=O)=O", "anion": "CSC=COS(=O)(=O)[O-]", "electron_affinity_kj_per_mol": 380.9}